Computed tautomers (isolated molecules, 298.15 K, machine-learned potential, ±0.6 kcal/mol):

tautomer A: tautomer B | ΔH (A to B) (kcal/mol) | ΔG (A to B) (kcal/mol) | B at equilibrium (%)
- N=C(O)c1ccc2ccc(N)nc2c1: NC(=O)c1ccc2ccc(N)nc2c1 | -11.7 | -12.0 | >99
- N=C(O)c1ccc2ccc(=N)[nH]c2c1: NC(=O)c1ccc2ccc(N)nc2c1 | -20.8 | -21.1 | >99
- N=c1ccc2ccc(C(N)=O)cc2[nH]1: NC(=O)c1ccc2ccc(N)nc2c1 | -9.4 | -9.4 | >99
- N=C(O)c1ccc2ccc(=O)cc-2[nH]1: NC(=O)c1ccc2ccc(O)cc2n1 | -29.5 | -29.6 | >99
- NC(=O)c1ccc2ccc(=O)cc-2[nH]1: NC(=O)c1ccc2ccc(O)cc2n1 | -16.4 | -16.1 | >99
- N=C(O)c1ccc2ccc(O)cc2n1: NC(=O)c1ccc2ccc(O)cc2n1 | -11.1 | -11.8 | >99
- NC(=O)c1ccc2c(n1)CC(=O)C=C2: NC(=O)c1ccc2ccc(O)cc2n1 | -9.6 | -8.9 | >99
- N=C(O)c1ccc2ccc(=O)[nH]c2c1: NC(=O)c1ccc2ccc(O)nc2c1 | -8.9 | -9.0 | >99
- N=C(O)c1ccc2c(c1)=NC(=O)CC=2: NC(=O)c1ccc2ccc(O)nc2c1 | -47.6 | -47.0 | >99
- N=C(O)c1ccc2ccc(O)nc2c1: NC(=O)c1ccc2ccc(O)nc2c1 | -11.7 | -12.1 | >99
- NC(=O)c1ccc2c(c1)=NC(=O)CC=2: NC(=O)c1ccc2ccc(O)nc2c1 | -35.5 | -34.6 | >99
- NC(=O)c1ccc2c(c1)=NC(=S)CC=2: NC(=O)c1ccc2ccc(S)nc2c1 | -38.7 | -38.3 | >99
- N=C(O)c1ccc2c(c1)=NC(=S)CC=2: NC(=O)c1ccc2ccc(S)nc2c1 | -50.7 | -50.7 | >99
- N=C(O)c1ccc2ccc(S)nc2c1: NC(=O)c1ccc2ccc(S)nc2c1 | -11.8 | -12.1 | >99
- N=C(O)c1ccc2ccc(=S)[nH]c2c1: NC(=O)c1ccc2ccc(S)nc2c1 | -9.7 | -10.3 | >99
- N=C(O)c1ccc2ccc(CN)cc2n1: NCc1ccc2ccc(C(N)=O)nc2c1 | -11.1 | -11.7 | >99
- N=c1ccc2ccc(CN)cc2[nH]1: NCc1ccc2ccc(N)nc2c1 | -8.8 | -8.7 | >99
- NCc1ccc2c(c1)=NC(=O)CC=2: NCc1ccc2ccc(O)nc2c1 | -34.2 | -33.3 | >99
- NCc1ccc2ccc(=O)[nH]c2c1: NCc1ccc2ccc(O)nc2c1 | 3.1 | 3.3 | <1
- NCc1ccc2c(n1)CC(=S)C=C2: NCc1ccc2ccc(S)cc2n1 | -16.0 | -16.2 | >99
- NCc1ccc2ccc(=S)cc-2[nH]1: NCc1ccc2ccc(S)cc2n1 | -13.2 | -14.1 | >99